# Effects of one substituent (computed, isolated molecules, 298.15 K, from a machine-learned potential, ±0.5 kcal/mol)

## Bond dissociation enthalpy

substituent,molecule,product,bond dissociation enthalpy (kcal/mol)
formyl,O=Cc1cccc([N+](=O)[O-])c1,O=Cc1c[c]cc([N+](=O)[O-])c1 + [H],113.7
ethyl,CCc1cccc([N+](=O)[O-])c1,CCc1c[c]cc([N+](=O)[O-])c1 + [H],113.3
acetyl,CC(=O)c1cccc([N+](=O)[O-])c1,CC(=O)c1c[c]cc([N+](=O)[O-])c1 + [H],113.6
ethynyl,C#Cc1cccc([N+](=O)[O-])c1,C#Cc1c[c]cc([N+](=O)[O-])c1 + [H],113.7
isopropyl,CC(C)c1cccc([N+](=O)[O-])c1,CC(C)c1c[c]cc([N+](=O)[O-])c1 + [H],113.3
mercapto,O=[N+]([O-])c1cccc(S)c1,O=[N+]([O-])c1c[c]cc(S)c1 + [H],113.5
dimethylamino,CN(C)c1cccc([N+](=O)[O-])c1,CN(C)c1c[c]cc([N+](=O)[O-])c1 + [H],112.9
methylsulfonyl,CS(=O)(=O)c1cccc([N+](=O)[O-])c1,CS(=O)(=O)c1c[c]cc([N+](=O)[O-])c1 + [H],114.0
methyl,Cc1cccc([N+](=O)[O-])c1,Cc1c[c]cc([N+](=O)[O-])c1 + [H],113.3
benzyl,O=[N+]([O-])c1cccc(Cc2ccccc2)c1,O=[N+]([O-])c1c[c]cc(Cc2ccccc2)c1 + [H],113.3
vinyl,C=Cc1cccc([N+](=O)[O-])c1,C=Cc1c[c]cc([N+](=O)[O-])c1 + [H],113.5
tert-butyl,CC(C)(C)c1cccc([N+](=O)[O-])c1,CC(C)(C)c1c[c]cc([N+](=O)[O-])c1 + [H],113.2
H,O=[N+]([O-])c1ccccc1,O=[N+]([O-])c1c[c]ccc1 + [H],113.5
nitro,O=[N+]([O-])c1cccc([N+](=O)[O-])c1,O=[N+]([O-])c1c[c]cc([N+](=O)[O-])c1 + [H],114.4
acetoxy,CC(=O)Oc1cccc([N+](=O)[O-])c1,CC(=O)Oc1c[c]cc([N+](=O)[O-])c1 + [H],114.0
carboxy,O=C(O)c1cccc([N+](=O)[O-])c1,O=C(O)c1c[c]cc([N+](=O)[O-])c1 + [H],113.9
bromo,O=[N+]([O-])c1cccc(Br)c1,O=[N+]([O-])c1c[c]cc(Br)c1 + [H],113.6
fluoro,O=[N+]([O-])c1cccc(F)c1,O=[N+]([O-])c1c[c]cc(F)c1 + [H],113.9
carbamoyl,NC(=O)c1cccc([N+](=O)[O-])c1,NC(=O)c1c[c]cc([N+](=O)[O-])c1 + [H],113.7
methoxycarbonyl,COC(=O)c1cccc([N+](=O)[O-])c1,COC(=O)c1c[c]cc([N+](=O)[O-])c1 + [H],113.8
cyclopropyl,O=[N+]([O-])c1cccc(C2CC2)c1,O=[N+]([O-])c1c[c]cc(C2CC2)c1 + [H],113.3
chloro,O=[N+]([O-])c1cccc(Cl)c1,O=[N+]([O-])c1c[c]cc(Cl)c1 + [H],113.7
amino,Nc1cccc([N+](=O)[O-])c1,Nc1c[c]cc([N+](=O)[O-])c1 + [H],113.3
methoxy,COc1cccc([N+](=O)[O-])c1,COc1c[c]cc([N+](=O)[O-])c1 + [H],113.5
trifluoromethyl,O=[N+]([O-])c1cccc(C(F)(F)F)c1,O=[N+]([O-])c1c[c]cc(C(F)(F)F)c1 + [H],114.1
methylthio,CSc1cccc([N+](=O)[O-])c1,CSc1c[c]cc([N+](=O)[O-])c1 + [H],113.4
acetamido,CC(=O)Nc1cccc([N+](=O)[O-])c1,CC(=O)Nc1c[c]cc([N+](=O)[O-])c1 + [H],113.4
phenyl,O=[N+]([O-])c1cccc(-c2ccccc2)c1,O=[N+]([O-])c1c[c]cc(-c2ccccc2)c1 + [H],113.4
hydroxymethyl,O=[N+]([O-])c1cccc(CO)c1,O=[N+]([O-])c1c[c]cc(CO)c1 + [H],113.3
hydroxy,O=[N+]([O-])c1cccc(O)c1,O=[N+]([O-])c1c[c]cc(O)c1 + [H],113.6
aminomethyl,NCc1cccc([N+](=O)[O-])c1,NCc1c[c]cc([N+](=O)[O-])c1 + [H],113.3
cyano,N#Cc1cccc([N+](=O)[O-])c1,N#Cc1c[c]cc([N+](=O)[O-])c1 + [H],114.3

substituent,molecule,product,bond dissociation enthalpy (kcal/mol)
acetamido,CC(=O)Nc1cc(-c2ccc(C)cc2)on1,CC(=O)Nc1[c]c(-c2ccc(C)cc2)on1 + [H],121.7
aminomethyl,Cc1ccc(-c2cc(CN)no2)cc1,Cc1ccc(-c2[c]c(CN)no2)cc1 + [H],120.8
hydroxymethyl,Cc1ccc(-c2cc(CO)no2)cc1,Cc1ccc(-c2[c]c(CO)no2)cc1 + [H],121.3
chloromethyl,Cc1ccc(-c2cc(CCl)no2)cc1,Cc1ccc(-c2[c]c(CCl)no2)cc1 + [H],121.4
H,Cc1ccc(-c2ccno2)cc1,Cc1ccc(-c2[c]cno2)cc1 + [H],121.0
methoxymethyl,COCc1cc(-c2ccc(C)cc2)on1,COCc1[c]c(-c2ccc(C)cc2)on1 + [H],121.3
formyl,Cc1ccc(-c2cc(C=O)no2)cc1,Cc1ccc(-c2[c]c(C=O)no2)cc1 + [H],122.4

## Deprotonation enthalpy

substituent,molecule,product,deprotonation enthalpy (kcal/mol)
aminomethyl,CC(C)NC(CN)C(=O)O,CC(C)NC(CN)C(=O)[O-],338.4
difluoromethyl,CC(C)NC(C(=O)O)C(F)F,CC(C)NC(C(=O)[O-])C(F)F,333.1
propargyl,C#CCC(NC(C)C)C(=O)O,C#CCC(NC(C)C)C(=O)[O-],336.6
H,CC(C)NCC(=O)O,CC(C)NCC(=O)[O-],340.8
silyl,CC(C)NC([SiH3])C(=O)O,CC(C)NC([SiH3])C(=O)[O-],335.8
cyano,CC(C)NC(C#N)C(=O)O,CC(C)NC(C#N)C(=O)[O-],325.7